Reaction energies (calculated, gas phase, 298.15 K, ±0.9 kcal/mol)

reaction	type	reaction enthalpy (kcal/mol)	ΔG (kcal/mol)
CC(C)(C)c1ccc2ccc(Br)cc2n1 + C (methane) = CC(C)C (isobutane) + Cc1ccc2ccc(Br)cc2n1	exchange of groups with methane	3.6	0.7
CC(C)(C)c1ccc2ccc(Br)nc2c1 + ClCl (chlorine) = CC(C)(C)c1ccc2ccc(Br)nc2c1Cl + Cl (hydrogen chloride)	chlorination of the aromatic ring	-22.4	-21.5
CC(C)(C)c1ccc2ccc(C#N)cc2n1 + C (methane) = CC (ethane) + CC(C)c1ccc2ccc(C#N)cc2n1	exchange of groups with methane	4.2	2.5